# Computed bond dissociation enthalpies of CCC(Cl)Br (gas phase, 298.15 K, machine-learned potential, ±0.4 kcal/mol)

bond: radicals formed, bond dissociation enthalpy (kcal/mol)
- C-C: [CH3] + [CH2]C(Cl)Br, 89.5
- C-C: [CH2]C + Cl[CH]Br, 88.2
- C-Cl: CC[CH]Br + [Cl], 80.6
- C-Br: CC[CH]Cl + [Br], 65.7
- C-H: [CH2]CC(Cl)Br + [H], 102.0
- C-H: C[CH]C(Cl)Br + [H], 97.3
- C-H: CC[C](Cl)Br + [H], 95.3